## Calculated conformers (isolated molecules, atoms numbered as in the SMILES, hydrogens last, ±0.4 kJ/mol)

### O=C(c1ccccc1)[C@H]1CO1

conformer: shape | energy above the lowest (kJ/mol)
1: O1-C2-C3-C4 -17°; O1-C2-C9-C10 -54° | 0.00
2: O1-C2-C3-C4 11°; O1-C2-C9-C10 35° | 0.02

### COC[C@H]1C[C@@H]1C(F)(F)F

1: C1-O2-C3-C4 180°; O2-C3-C4-C5 -37°; C5-C6-C7-F8 -156° | 0.00
2: C1-O2-C3-C4 178°; O2-C3-C4-C5 82°; C5-C6-C7-F8 86° | 2.74
3: C1-O2-C3-C4 -178°; O2-C3-C4-C5 -148°; C5-C6-C7-F8 -35° | 2.98
4: C1-O2-C3-C4 68°; O2-C3-C4-C5 -163°; C5-C6-C7-F8 -35° | 3.87
5: C1-O2-C3-C4 -65°; O2-C3-C4-C5 -138°; C5-C6-C7-F8 -33° | 4.74

### CC(=O)O[C@H](O)/C=C/C(=O)OC(F)(F)F

1: C1-C2-O4-C5 -179°; C2-O4-C5-O6 -66°; O4-C5-O6-H20 72°; O4-C5-C7-C8 131°; C7-C8-C9-O10 -2°; hydrogen bond O6-H···O3 2.16 Å | 0.00
2: C1-C2-O4-C5 -179°; C2-O4-C5-O6 -66°; O4-C5-O6-H20 72°; O4-C5-C7-C8 -7°; C7-C8-C9-O10 2°; hydrogen bond O6-H···O3 2.16 Å | 3.03
3: C1-C2-O4-C5 -178°; C2-O4-C5-O6 -67°; O4-C5-O6-H20 71°; O4-C5-C7-C8 -6°; C7-C8-C9-O10 -178°; hydrogen bond O6-H···O3 2.15 Å | 3.91
4: C1-C2-O4-C5 -178°; C2-O4-C5-O6 -67°; O4-C5-O6-H20 72°; O4-C5-C7-C8 -119°; C7-C8-C9-O10 -4°; hydrogen bond O6-H···O3 2.17 Å | 5.25
5: C1-C2-O4-C5 -179°; C2-O4-C5-O6 -67°; O4-C5-O6-H20 72°; O4-C5-C7-C8 -117°; C7-C8-C9-O10 179°; hydrogen bond O6-H···O3 2.17 Å | 5.56

### CC(=O)O[C@H](O)/C=C\C(=O)OC(F)(F)F

1: C1-C2-O4-C5 -173°; C2-O4-C5-O6 -71°; O4-C5-O6-H20 72°; O4-C5-C7-C8 -75°; C7-C8-C9-O10 0°; hydrogen bond O6-H···O3 2.19 Å | 0.00
2: C1-C2-O4-C5 -175°; C2-O4-C5-O6 -71°; O4-C5-O6-H20 73°; O4-C5-C7-C8 -78°; C7-C8-C9-O10 4°; hydrogen bond O6-H···O3 2.20 Å | 0.14
3: C1-C2-O4-C5 -174°; C2-O4-C5-O6 -70°; O4-C5-O6-H20 72°; O4-C5-C7-C8 -63°; C7-C8-C9-O10 160°; hydrogen bond O6-H···O3 2.19 Å | 5.77

### CC(=O)NCC#CCCN

1: C1-C2-N4-C5 -179°; C2-N4-C5-C6 -177°; C7-C8-C9-N10 60°; C8-C9-N10-H21 62° | 0.00
2: C1-C2-N4-C5 179°; C2-N4-C5-C6 174°; C7-C8-C9-N10 60°; C8-C9-N10-H21 -58° | 0.37
3: C1-C2-N4-C5 171°; C2-N4-C5-C6 -103°; C7-C8-C9-N10 62°; C8-C9-N10-H21 -63° | 0.84
4: C1-C2-N4-C5 -179°; C2-N4-C5-C6 -180°; C7-C8-C9-N10 -179°; C8-C9-N10-H21 -70° | 2.46
5: C1-C2-N4-C5 179°; C2-N4-C5-C6 -180°; C7-C8-C9-N10 180°; C8-C9-N10-H21 173° | 2.65

### COC[C@H]1CC[C@@H](c2cccs2)C1=O

1: C1-O2-C3-C4 -173°; O2-C3-C4-C5 -56°; C6-C7-C8-C9 -127° | 0.00
2: C1-O2-C3-C4 180°; O2-C3-C4-C5 65°; C6-C7-C8-C9 146° | 1.93
3: C1-O2-C3-C4 -175°; O2-C3-C4-C5 -56°; C6-C7-C8-C9 72° | 2.03
4: C1-O2-C3-C4 -172°; O2-C3-C4-C5 -53°; C6-C7-C8-C9 -162° | 4.89